# Conformers of C(=N\[C@H]1CCC[C@H]2CC[C@H]2S1)/c1ccncc1 (calculated, gas phase, atoms numbered as in the SMILES, hydrogens last, ±0.004 eV)

| conformer | shape | ΔE (eV) |
| --- | --- | --- |
| 1 | C1-N2-C3-C4 121°; N2-C1-C12-C13 0° | 0.000 |
| 2 | C1-N2-C3-C4 122°; N2-C1-C12-C13 180° | 0.001 |
| 3 | C1-N2-C3-C4 -116°; N2-C1-C12-C13 4° | 0.002 |
| 4 | C1-N2-C3-C4 130°; N2-C1-C12-C13 -1° | 0.031 |